A relaxed molecule: computed positions (Å); atoms in the order of the SMILES, hydrogens last

C=C(C)C(=O)CC

17
C=C(C)C(=O)CC
C 0.657 -1.916 -0.082
C -0.043 -1.048 0.658
C -0.673 -1.414 1.965
C -0.239 0.366 0.215
O -0.883 1.125 0.915
C 0.367 0.833 -1.092
C 0.057 2.289 -1.388
H 1.107 -1.635 -1.022
H 0.794 -2.938 0.244
H -0.283 -0.787 2.765
H -1.748 -1.243 1.934
H -0.484 -2.458 2.202
H -0.005 0.186 -1.890
H 1.444 0.665 -1.046
H -1.016 2.450 -1.459
H 0.430 2.933 -0.594
H 0.518 2.590 -2.326

Angles: C1–C2–C3 123°, C1–C2–C4 121°, C3–C2–C4 116°, C2–C4–O5 119°, C2–C4–C6 120°, O5–C4–C6 121°, C4–C6–C7 112°